# Computed bond strengths (gas phase, 298.15 K, ±0.5 kcal/mol)

## CC(=O)OCC(=O)CC=O

bond: radicals formed, bond dissociation enthalpy (kcal/mol)
C-O: C[C]=O (acetyl radical) + [O]CC(=O)CC=O, 98.9
C-H: [CH2]C(=O)OCC(=O)CC=O + [H] (hydrogen atom), 98.8
C-C: [CH3] (methyl radical) + O=[C]OCC(=O)CC=O, 96.2
C-H: CC(=O)OCC(=O)[CH]C=O + [H] (hydrogen atom), 90.7
C-H: CC(=O)OCC(=O)C[C]=O + [H] (hydrogen atom), 89.8
C-H: CC(=O)O[CH]C(=O)CC=O + [H] (hydrogen atom), 89.6
C-C: [CH2]OC(C)=O + O=[C]CC=O, 82.8
C-O: CC([O])=O + [CH2]C(=O)CC=O, 81.5
C-C: [CH2]C(=O)COC(C)=O + [CH]=O (formyl radical), 76.7
C-C: CC(=O)OC[C]=O + [CH2]C=O, 76.3

## CC(=O)NC(O)C(=O)OCN(C)C

O-H: CC(=O)NC([O])C(=O)OCN(C)C + [H] (hydrogen atom), 109.1
N-H: CC(=O)[N]C(O)C(=O)OCN(C)C + [H] (hydrogen atom), 109.1
C-O: CC(=O)NC(O)[C]=O + CN(C)C[O], 102.3
C-H: [CH2]C(=O)NC(O)C(=O)OCN(C)C + [H] (hydrogen atom), 98.5
C-H: CC(=O)NC(O)C(=O)O[CH]N(C)C + [H] (hydrogen atom), 98.2
C-N: C[C]=O (acetyl radical) + CN(C)COC(=O)C([NH])O, 96.6
C-H: [CH2]N(C)COC(=O)C(O)NC(C)=O + [H] (hydrogen atom), 96.3
C-C: [CH3] (methyl radical) + CN(C)COC(=O)C(O)N[C]=O, 89.9
C-O: CC(=O)NC(O)C([O])=O + [CH2]N(C)C, 88.1
C-N: [CH2]OC(=O)C(O)NC(C)=O + C[N]C, 84.8
C-N: CC([NH])=O + CN(C)COC(=O)[CH]O, 84.3
C-C: CC(=O)N[CH]O + CN(C)CO[C]=O, 83.6
C-N: C[N]COC(=O)C(O)NC(C)=O + [CH3] (methyl radical), 83.1
C-O: CC(=O)N[CH]C(=O)OCN(C)C + [OH] (hydroxyl radical), 82.5
C-H: CC(=O)N[C](O)C(=O)OCN(C)C + [H] (hydrogen atom), 79.9

## CC(CCS(C)(=O)=O)C(N)=O

N-H: CC(CCS(C)(=O)=O)C([NH])=O + [H] (hydrogen atom), 113.4
C-H: [CH2]S(=O)(=O)CCC(C)C(N)=O + [H] (hydrogen atom), 104.9
C-N: CC([C]=O)CCS(C)(=O)=O + [NH2] (amino radical), 102.4
C-H: [CH2]C(CCS(C)(=O)=O)C(N)=O + [H] (hydrogen atom), 102.4
C-H: CC(C[CH]S(C)(=O)=O)C(N)=O + [H] (hydrogen atom), 100.1
C-H: CC([CH]CS(C)(=O)=O)C(N)=O + [H] (hydrogen atom), 97.6
C-C: [CH2]C(C)C(N)=O + [CH2]S(C)(=O)=O, 97.2
C-H: C[C](CCS(C)(=O)=O)C(N)=O + [H] (hydrogen atom), 94.7
C-C: C[CH]CCS(C)(=O)=O + N[C]=O, 89.8
C-C: C[CH]C(N)=O + [CH2]CS(C)(=O)=O, 85.5
C-C: [CH3] (methyl radical) + CS(=O)(=O)CC[CH]C(N)=O, 85.2
C-S: [CH2]CC(C)C(N)=O + C[S](=O)=O, 76.0
C-S: CC(CC[S](=O)=O)C(N)=O + [CH3] (methyl radical), 72.3